Enthalpies of isomers (calculated, gas phase, 298.15 K, machine-learned potential, ±0.012 eV)

C12H23N3O2S

isomer,relative enthalpy (eV)
CO[C@H]1CN[C@@H](NC(=O)NC2CCCCC2)[C@@H]1S,0.000
CO[C@H]1CN[C@@H](NC(=O)NC2CCCCC2)[C@H]1S,0.041
CO[C@H]1CN[C@H](NC(=O)NC2CCCCC2)[C@H]1S,0.098
CO[C@H]1CN[C@H](NC(=O)NC2CCCCC2)[C@@H]1S,0.124

C14H29NO4P2S2

isomer,relative enthalpy (eV)
CCOC[P@](C)[C@@H]1OCC[C@H]1S(=O)(=O)[C@H]1NC[C@@H](P(C)C)CS1,0.000
CCOC[P@](C)[C@H]1OCC[C@@H]1S(=O)(=O)[C@@H]1NC[C@H](P(C)C)CS1,0.049
CCOC[P@](C)[C@H]1OCC[C@@H]1S(=O)(=O)[C@H]1NC[C@@H](P(C)C)CS1,0.124
CCOC[P@](C)[C@H]1OCC[C@H]1S(=O)(=O)[C@@H]1NC[C@@H](P(C)C)CS1,0.356

C12H15NO

isomer,relative enthalpy (eV)
C=CC/C=C/OCc1ccc(N)cc1,0.000
C=CC/C=C\OCc1ccc(N)cc1,0.036

C12H20N2OS

isomer,relative enthalpy (eV)
CC(=O)NC1(S[C@]23CC[C@H]2CNC3)CCC1,0.000
CC(=O)NC1(S[C@]23CC[C@@H]2CNC3)CCC1,1.033

C4H4N2O

isomer,relative enthalpy (eV)
N#C/C=C/C(N)=O,0.000
N#CCC(=N)C=O,0.705
CC(O)(C#N)C#N,0.763
N#C/N=C/C=C\O,0.924
[N-]=[N+]=C/C=C\C=O,2.004
N#C/C=C\C=N\O,2.082

C8H19N3Si

isomer,relative enthalpy (eV)
C[Si](C)(C)[C@H]1C[C@@H]2NCN[C@@H]2N1,0.000
C[Si](C)(C)[C@H]1C[C@H]2NCN[C@H]2N1,0.020
C[Si](C)(C)[C@H]1C[C@@H]2NCN[C@H]2N1,0.748
C[Si](C)(C)[C@H]1C[C@H]2NCN[C@@H]2N1,0.770